## Vibrations (computed, gas phase, harmonic)

### CC(=O)O/C=C\N(C)CCC(=O)O, C8H13NO4

Vibrational wavenumbers, cm⁻¹: 21, 30, 46, 54, 67, 74, 114, 150, 169, 197, 208, 275, 305, 365, 422, 445, 509, 527, 542, 605, 624, 636, 668, 718, 732, 787, 824, 914, 947, 985, 987, 1021, 1062, 1069, 1078, 1110, 1154, 1165, 1206, 1245, 1266, 1272, 1313, 1344, 1388, 1401, 1409, 1428, 1436, 1466, 1469, 1481, 1488, 1498, 1511, 1526, 1734, 1811, 1813, 2988, 3050, 3063, 3064, 3098, 3115, 3135, 3137, 3145, 3182, 3193, 3267, 3770
Zero-point energy: 133.4 kcal/mol
Entropy at 298.15 K (vibrations below 60 cm^-1 counted as 60): 516.5 J/(mol K)
Rotational constants (GHz): 1.159, 0.448, 0.354

### NC(=O)C/C=C\C(=O)CF, C6H8FNO2

Vibrational wavenumbers, cm⁻¹: 36, 53, 74, 120, 144, 192, 248, 343, 384, 412, 445, 514, 544, 590, 651, 655, 736, 767, 856, 904, 959, 1014, 1030, 1046, 1102, 1135, 1196, 1225, 1269, 1273, 1302, 1380, 1391, 1451, 1481, 1486, 1632, 1657, 1730, 1772, 3070, 3087, 3129, 3148, 3170, 3211, 3560, 3716
Zero-point energy: 87.6 kcal/mol
Entropy at 298.15 K (vibrations below 60 cm^-1 counted as 60): 424.6 J/(mol K)
Rotational constants (GHz): 3.334, 0.633, 0.565